Bond strengths, computed (gas phase, 298.15 K, from a machine-learned potential, ±2 kJ/mol):

CC(C=O)CCC(N)=O:

bond	radicals formed	bond dissociation enthalpy (kJ/mol)
N-H	CC(C=O)CCC([NH])=O + hydrogen atom, [H]	472
C-H	[CH2]C(C=O)CCC(N)=O + hydrogen atom, [H]	427
C-N	CC(C=O)CC[C]=O + amino radical, [NH2]	417
C-H	CC([CH]CC(N)=O)C=O + hydrogen atom, [H]	413
C-H	CC(C=O)C[CH]C(N)=O + hydrogen atom, [H]	396
C-H	CC([C]=O)CCC(N)=O + hydrogen atom, [H]	375
C-C	[CH2]CC(C)C=O + N[C]=O	374
C-C	[CH2]C(C)C=O + [CH2]C(N)=O	369
C-H	C[C](C=O)CCC(N)=O + hydrogen atom, [H]	361
C-C	C[CH]CCC(N)=O + formyl radical, [CH]=O	352
C-C	C[CH]C=O + [CH2]CC(N)=O	336
C-C	methyl radical, [CH3] + NC(=O)CC[CH]C=O	336

CC(C=O)CCC1CC1:

bond	radicals formed	bond dissociation enthalpy (kJ/mol)
C-H	CC(C=O)CCC1[CH]C1 + hydrogen atom, [H]	455
C-H	CC(C=O)CC[C]1CC1 + hydrogen atom, [H]	442
C-H	[CH2]C(C=O)CCC1CC1 + hydrogen atom, [H]	425
C-H	CC([CH]CC1CC1)C=O + hydrogen atom, [H]	413
C-C	[CH2]CC(C)C=O + [CH]1CC1	412
C-H	CC(C=O)C[CH]C1CC1 + hydrogen atom, [H]	404
C-H	CC([C]=O)CCC1CC1 + hydrogen atom, [H]	371
C-C	[CH2]C(C)C=O + [CH2]C1CC1	361
C-H	C[C](C=O)CCC1CC1 + hydrogen atom, [H]	358
C-C	C[CH]CCC1CC1 + formyl radical, [CH]=O	343
C-C	methyl radical, [CH3] + O=C[CH]CCC1CC1	332
C-C	C[CH]C=O + [CH2]CC1CC1	328

CC(C=O)CCC=O:

bond	radicals formed	bond dissociation enthalpy (kJ/mol)
C-H	[CH2]C(C=O)CCC=O + hydrogen atom, [H]	426
C-H	CC([CH]CC=O)C=O + hydrogen atom, [H]	419
C-H	CC(C=O)C[CH]C=O + hydrogen atom, [H]	381
C-H	CC(C=O)CC[C]=O + hydrogen atom, [H]	375
C-H	CC([C]=O)CCC=O + hydrogen atom, [H]	374
C-H	C[C](C=O)CCC=O + hydrogen atom, [H]	360
C-C	[CH2]CC(C)C=O + formyl radical, [CH]=O	355
C-C	[CH2]C(C)C=O + [CH2]C=O	350
C-C	C[CH]CCC=O + formyl radical, [CH]=O	347
C-C	methyl radical, [CH3] + O=C[CH]CCC=O	334
C-C	C[CH]C=O + [CH2]CC=O	331

CC(C=O)CCCO:

bond	radicals formed	bond dissociation enthalpy (kJ/mol)
O-H	CC(C=O)CCC[O] + hydrogen atom, [H]	443
C-H	[CH2]C(C=O)CCCO + hydrogen atom, [H]	425
C-H	CC(C=O)C[CH]CO + hydrogen atom, [H]	413
C-H	CC([CH]CCO)C=O + hydrogen atom, [H]	412
C-O	[CH2]CCC(C)C=O + hydroxyl radical, [OH]	399
C-H	CC(C=O)CC[CH]O + hydrogen atom, [H]	396
C-C	[CH2]C(C)C=O + [CH2]CO	379
C-H	CC([C]=O)CCCO + hydrogen atom, [H]	375
C-C	[CH2]CC(C)C=O + [CH2]O	367
C-H	C[C](C=O)CCCO + hydrogen atom, [H]	350
C-C	C[CH]CCCO + formyl radical, [CH]=O	348
C-C	C[CH]C=O + [CH2]CCO	333
C-C	methyl radical, [CH3] + O=C[CH]CCCO	324